Relaxed molecules: computed positions (nm); atoms in the order of the SMILES, hydrogens last

# C[Si](C)(C)/C=N\C(=O)CC(N)=O

Double bonds: C5=N6, C7=O8, C10=O12

Angles: C1–Si2–C3 111°, C1–Si2–C4 111°, C1–Si2–C5 110°, C3–Si2–C4 111°, C3–Si2–C5 105°, C4–Si2–C5 108°, Si2–C5–N6 128°, C5–N6–C7 122°, N6–C7–O8 122°, N6–C7–C9 113°, O8–C7–C9 124°, C7–C9–C10 117°, C9–C10–N11 116°, C9–C10–O12 120°, N11–C10–O12 124°

C5=N6 Z: Si2 and C7 on the same side

atom x y z
C1 0.0489 -0.0552 0.1255
Si2 0.1336 -0.0832 -0.0381
C3 0.2027 -0.2562 -0.0479
C4 0.2659 0.0441 -0.0689
C5 0.0072 -0.0714 -0.1804
N6 -0.0962 0.0036 -0.1885
C7 -0.1278 0.0977 -0.0910
O8 -0.0634 0.1999 -0.0770
C9 -0.2561 0.0673 -0.0173
C10 -0.2633 0.1116 0.1282
N11 -0.2117 0.2337 0.1552
O12 -0.3179 0.0414 0.2111
H13 0.0237 0.0496 0.1411
H14 0.1162 -0.0852 0.2060
H15 -0.0423 -0.1142 0.1358
H16 0.2793 -0.2712 0.0284
H17 0.1250 -0.3311 -0.0321
H18 0.2486 -0.2752 -0.1450
H19 0.3142 0.0292 -0.1655
H20 0.2225 0.1440 -0.0677
H21 0.3429 0.0388 0.0082
H22 0.0221 -0.1356 -0.2676
H23 -0.3363 0.1183 -0.0714
H24 -0.2778 -0.0390 -0.0206
H25 -0.2093 0.2621 0.2515
H26 -0.1505 0.2765 0.0877

# CC(C)/N=C/C=C\Cc1ccccc1

Double bonds: N4=C5, C6=C7
Aromatic bonds: C9:C10, C9:C14, C10:C11, C11:C12, C12:C13, C13:C14

Angles: C1–C2–C3 111°, C1–C2–N4 109°, C3–C2–N4 109°, C2–N4–C5 117°, N4–C5–C6 120°, C5–C6–C7 126°, C6–C7–C8 127°, C7–C8–C9 112°, C8–C9–C10 120°, C8–C9–C14 121°, C10–C9–C14 119°, C9–C10–C11 121°, C10–C11–C12 120°, C11–C12–C13 120°, C12–C13–C14 120°, C9–C14–C13 121°

N4=C5 E: C2 and C6 on opposite sides
C6=C7 Z: C5 and C8 on the same side

atom x y z
C1 0.1810 0.2512 -0.3575
C2 0.0639 0.2122 -0.2687
C3 -0.0494 0.3132 -0.2796
N4 0.1096 0.2086 -0.1306
C5 0.1025 0.0968 -0.0696
C6 0.1460 0.0854 0.0690
C7 0.1430 -0.0265 0.1430
C8 0.0944 -0.1619 0.1007
C9 -0.0333 -0.2005 0.1718
C10 -0.1454 -0.1175 0.1652
C11 -0.2635 -0.1528 0.2291
C12 -0.2712 -0.2715 0.3013
C13 -0.1601 -0.3545 0.3091
C14 -0.0420 -0.3189 0.2446
H15 0.2200 0.3483 -0.3267
H16 0.2614 0.1782 -0.3501
H17 0.1492 0.2577 -0.4615
H18 0.0269 0.1133 -0.2994
H19 -0.0143 0.4114 -0.2480
H20 -0.0844 0.3200 -0.3826
H21 -0.1331 0.2848 -0.2161
H22 0.0630 0.0079 -0.1198
H23 0.1824 0.1774 0.1127
H24 0.1763 -0.0196 0.2459
H25 0.0787 -0.1657 -0.0071
H26 0.1710 -0.2359 0.1239
H27 -0.1395 -0.0244 0.1103
H28 -0.3495 -0.0875 0.2228
H29 -0.3632 -0.2989 0.3512
H30 -0.1649 -0.4466 0.3654
H31 0.0444 -0.3839 0.2509

# NC(=O)N[C@H](C(=O)O)c1cccs1

Double bonds: C2=O3, C6=O7
Aromatic bonds: C9:C10, C9:S13, C10:C11, C11:C12, C12:S13

Angles: N1–C2–O3 123°, N1–C2–N4 114°, O3–C2–N4 123°, C2–N4–C5 118°, N4–C5–C6 108°, N4–C5–C9 114°, C6–C5–C9 110°, C5–C6–O7 124°, C5–C6–O8 112°, O7–C6–O8 124°, C5–C9–C10 127°, C5–C9–S13 122°, C10–C9–S13 111°, C9–C10–C11 113°, C10–C11–C12 112°, C11–C12–S13 112°, C9–S13–C12 92°

C5 [C@H]: H17, C6, C9 anticlockwise seen from N4

atom x y z
N1 -0.1149 0.1849 -0.2618
C2 -0.0408 0.1668 -0.1469
O3 -0.0434 0.2445 -0.0536
N4 0.0355 0.0527 -0.1466
C5 0.0951 0.0110 -0.0217
C6 0.2003 -0.0930 -0.0536
O7 0.1986 -0.1635 -0.1512
O8 0.2935 -0.1006 0.0422
C9 -0.0030 -0.0446 0.0781
C10 -0.0528 0.0196 0.1879
C11 -0.1481 -0.0585 0.2585
C12 -0.1691 -0.1802 0.2004
S13 -0.0731 -0.2010 0.0601
H14 -0.0792 0.1456 -0.3471
H15 -0.1511 0.2783 -0.2704
H16 0.0145 -0.0211 -0.2118
H17 0.1426 0.0975 0.0241
H18 0.3526 -0.1731 0.0180
H19 -0.0232 0.1200 0.2145
H20 -0.1989 -0.0259 0.3480
H21 -0.2350 -0.2590 0.2325